Proton affinities of N#CC(O)C=CC=O (computed, isolated molecules, 298.15 K, ±0.5 kcal/mol)

{"ion_formed": "N#CC(O)C=CC=[OH+]", "atom": "O", "proton_affinity_kcal_per_mol": 191.6}
{"ion_formed": "[NH+]#CC(O)C=CC=O", "atom": "N", "proton_affinity_kcal_per_mol": 188.2}